Conformers of O=C(O)[C@@H](N[C@@H]1CO1)C1CCC1 (computed, gas phase, atoms numbered as in the SMILES, hydrogens last, from a machine-learned potential, ±0.004 eV)

{"conformer": "1", "shape": "O1-C2-O3-H13 0°; O1-C2-C4-N5 -6°; C2-C4-N5-C6 -130°; C4-N5-C6-C7 143°; C2-C4-C9-C10 -168°; hydrogen bond N5-H···O1 2.15 Å", "relative_energy_ev": 0.000}
{"conformer": "2", "shape": "O1-C2-O3-H13 -179°; O1-C2-C4-N5 -141°; C2-C4-N5-C6 -92°; C4-N5-C6-C7 142°; C2-C4-C9-C10 173°; hydrogen bond O3-H···O8 1.78 Å", "relative_energy_ev": 0.048}
{"conformer": "3", "shape": "O1-C2-O3-H13 -4°; O1-C2-C4-N5 137°; C2-C4-N5-C6 -69°; C4-N5-C6-C7 145°; C2-C4-C9-C10 43°", "relative_energy_ev": 0.069}
{"conformer": "4", "shape": "O1-C2-O3-H13 0°; O1-C2-C4-N5 -3°; C2-C4-N5-C6 -146°; C4-N5-C6-C7 142°; C2-C4-C9-C10 69°", "relative_energy_ev": 0.080}
{"conformer": "5", "shape": "O1-C2-O3-H13 0°; O1-C2-C4-N5 -2°; C2-C4-N5-C6 70°; C4-N5-C6-C7 165°; C2-C4-C9-C10 175°", "relative_energy_ev": 0.097}